Electron affinities of radicals, calculated (gas phase, 298.15 K, ±0.5 kcal/mol)

| radical | anion | electron affinity (kcal/mol) |
| --- | --- | --- |
| [NH]CC1CC(Br)OC1=O | [NH-]CC1CC(Br)OC1=O | 35.3 |
| NC[C]1CC(Br)OC1=O | NC[C-]1CC(Br)OC1=O | 53.4 |